Calculated electron affinities of radicals (isolated molecules, 298.15 K, ±0.6 kcal/mol)

| radical | anion | electron affinity (kcal/mol) |
| --- | --- | --- |
| [CH2]C(=O)Oc1ccc2cc(C3CC3)oc2c1 | [CH2-]C(=O)Oc1ccc2cc(C3CC3)oc2c1 | 49.2 |
| [C]#CCNc1cccc(Cc2ccccc2)c1 | [C-]#CCNc1cccc(Cc2ccccc2)c1 | 75.6 |
| C#CC[N]c1cccc(Cc2ccccc2)c1 | C#CC[N-]c1cccc(Cc2ccccc2)c1 | 45.4 |
| [O]Nc1ccc2nc[nH]c2c1 | [O-]Nc1ccc2nc[nH]c2c1 | 25.9 |
| O[N]c1ccc2nc[nH]c2c1 | O[N-]c1ccc2nc[nH]c2c1 | 31.7 |
| ONc1ccc2c(c1)[N]C=N2 | ONc1ccc2nc[n-]c2c1 | 69.2 |
| O=Cc1cccc(C(=O)[N]Cc2ccccc2)c1 | O=Cc1cccc(C(=O)[N-]Cc2ccccc2)c1 | 77.7 |
| CC(C)(C)c1cccc2c1ccc1cc(S([NH])(=O)=O)ccc12 | CC(C)(C)c1cccc2c1ccc1cc(S([NH-])(=O)=O)ccc12 | 80.3 |
| CC(=O)[N][SiH2]OCOC(F)(F)F | CC(=O)[N-][SiH2]OCOC(F)(F)F | 82.9 |
| [CH2]C(=O)c1cnccc1C | [CH2-]C(=O)c1cnccc1C | 52.4 |